# Calculated reaction enthalpies from bond strengths (gas phase, 298.15 K, bond dissociation enthalpies in kJ/mol, ±2 kJ/mol)

COCC(=O)C=CCO + chlorine (ClCl) → COCC(=O)C=CCl + OCCl; broken C-C in COCC(=O)C=CCO 411.1, Cl-Cl in chlorine (ClCl) 242.0; formed C-Cl in COCC(=O)C=CCl 397.4, C-Cl in OCCl 348.1; ΔH 653.1 - 745.5 = -92.4 kJ/mol

N#CC(=O)C=CCO + hydrogen ([H][H]) → allyl alcohol (C=CCO) + N#CC=O; broken C-C in N#CC(=O)C=CCO 427.6, H-H in hydrogen ([H][H]) 435.4; formed C-H in allyl alcohol (C=CCO) 465.1, C-H in N#CC=O 380.2; ΔH 863.0 - 845.3 = 17.7 kJ/mol

N#CCC(O)C=CC=O + methane (C) → CCC#N + O=CC=CCO; broken C-C in N#CCC(O)C=CC=O 216.9, C-H in methane (C) 438.0; formed C-C in CCC#N 350.1, C-H in O=CC=CCO 283.3; ΔH 654.9 - 633.4 = 21.5 kJ/mol